Effects of one substituent, computed (gas phase, 298.15 K, ±0.6 kcal/mol):

**Bond dissociation enthalpy**

substituent	molecule	product	bond dissociation enthalpy (kcal/mol)
hydroxy	NC(Br)C(=O)OCO	[NH2] + O=C([CH]Br)OCO	85.1
nitro	NC(Br)C(=O)OC[N+](=O)[O-]	[NH2] + O=C([CH]Br)OC[N+](=O)[O-]	84.6
methylthio	CSCOC(=O)C(N)Br	CSCOC(=O)[CH]Br + [NH2]	85.3
mercapto	NC(Br)C(=O)OCS	[NH2] + O=C([CH]Br)OCS	85.0
vinyl	C=CCOC(=O)C(N)Br	C=CCOC(=O)[CH]Br + [NH2]	85.6
fluoro	NC(Br)C(=O)OCF	[NH2] + O=C([CH]Br)OCF	84.9
cyano	N#CCOC(=O)C(N)Br	N#CCOC(=O)[CH]Br + [NH2]	84.9
chloro	NC(Br)C(=O)OCCl	[NH2] + O=C([CH]Br)OCCl	84.9

**Diels-Alder reaction with 1,3-butadiene with C=CC=C**

substituent	molecule	product	reaction enthalpy (kcal/mol)
2-oxopropyl	C=CC(CC(C)=O)SC#N	CC(=O)CC(SC#N)C1CC=CCC1	-39.5
acetyl	C=CC(SC#N)C(C)=O	CC(=O)C(SC#N)C1CC=CCC1	-39.5
4-aminophenyl	C=CC(SC#N)c1ccc(N)cc1	N#CSC(c1ccc(N)cc1)C1CC=CCC1	-40.6
nitro	C=CC(SC#N)[N+](=O)[O-]	N#CSC(C1CC=CCC1)[N+](=O)[O-]	-43.2
acetoxy	C=CC(OC(C)=O)SC#N	CC(=O)OC(SC#N)C1CC=CCC1	-42.0
trimethylsilyl	C=CC(SC#N)[Si](C)(C)C	C[Si](C)(C)C(SC#N)C1CC=CCC1	-37.7
silyl	C=CC([SiH3])SC#N	N#CSC([SiH3])C1CC=CCC1	-39.0
trifluoromethoxy	C=CC(OC(F)(F)F)SC#N	N#CSC(OC(F)(F)F)C1CC=CCC1	-42.4

**Proton affinity**

substituent	molecule	product	proton affinity (kcal/mol)
carboxy	O=C(O)COCOCc1ccco1	O=C(O)C[OH+]COCc1ccco1	203.6
2-oxopropyl	CC(=O)CCOCOCc1ccco1	CC(=O)CC[OH+]COCc1ccco1	215.0
H	COCOCc1ccco1	C[OH+]COCc1ccco1	204.4
vinyl	C=CCOCOCc1ccco1	C=CC[OH+]COCc1ccco1	208.0
allyl	C=CCCOCOCc1ccco1	C=CCC[OH+]COCc1ccco1	208.2
methyl	CCOCOCc1ccco1	CC[OH+]COCc1ccco1	207.8